Isomers of C8H15N3O2S (computed, gas phase, 298.15 K, from a machine-learned potential, ±3 kJ/mol)

isomer: enthalpy above the lowest of these (kJ/mol)
- CN(C)c1cc(CS(C)(=O)=O)nn1C: 0
- NC[C@@]12CCCN[C@@H]1CS[C@H]2[N+](=O)[O-]: 144
- CS[C@@H]1C[C@@H]2CNC[C@@H](N)[C@@]21[N+](=O)[O-]: 210